## Proton affinities of COc1ccc(C(=O)C(=O)N(C)C)cc1, calculated (isolated molecules, 298.15 K, machine-learned potential, ±3 kJ/mol)

ion formed,atom,proton affinity (kJ/mol)
COc1ccc(C(=O)C(=[OH+])N(C)C)cc1,O,913.3
COc1ccc(C(=[OH+])C(=O)N(C)C)cc1,O,877.8
C[OH+]c1ccc(C(=O)C(=O)N(C)C)cc1,O,771.9